Distorted molecules: computed positions (Å) and forces (eV/Å, ±0.009); atoms in the order of the SMILES, hydrogens last

# C=CCC(=O)N(C)CCN

Energy above the relaxed shape: 0.418 eV

atom	x (Å)	y (Å)	z (Å)	Fx (eV/Å)	Fy (eV/Å)	Fz (eV/Å)
C1	1.209	3.009	0.161	-1.144	-0.622	0.348
C2	0.061	2.363	0.389	0.088	-0.339	0.653
C3	-0.157	1.451	1.578	1.034	-1.489	-1.551
C4	-0.732	0.062	1.088	0.494	2.373	1.616
O5	-1.911	-0.140	1.208	-1.991	-0.146	-0.062
N6	0.101	-0.872	0.670	3.427	0.008	-1.109
C7	1.478	-0.558	0.242	0.065	0.737	0.032
C8	-0.406	-2.039	0.069	0.229	-2.365	0.095
C9	-0.587	-1.982	-1.433	-1.337	1.942	0.294
N10	-1.296	-0.705	-1.779	1.560	-0.757	0.367
H11	1.197	3.646	-0.682	0.652	0.669	-0.670
H12	2.052	2.902	0.823	0.172	0.150	-0.086
H13	-0.791	2.461	-0.285	0.256	0.086	0.109
H14	0.782	1.317	2.139	-0.365	0.120	-0.162
H15	-0.901	1.834	2.216	-0.923	0.429	0.756
H16	2.094	-1.467	0.296	-0.329	0.261	-0.053
H17	1.921	0.198	0.910	-0.195	-0.449	-0.307
H18	1.510	-0.128	-0.790	-0.118	-0.472	0.710
H19	-1.331	-2.239	0.575	-0.612	-0.228	-0.075
H20	0.268	-2.919	0.291	-0.498	0.931	-0.072
H21	0.340	-1.981	-1.951	0.884	-0.052	-0.403
H22	-1.164	-2.823	-1.744	-0.288	-0.920	-0.154
H23	-2.081	-0.588	-1.177	-0.696	0.062	0.284
H24	-1.581	-0.736	-2.732	-0.366	0.068	-0.556

# C[Si](C)(C)[C@@H]1CC[C@H](O)C1

Energy above the relaxed shape: 5.247 eV

atom	x (Å)	y (Å)	z (Å)	Fx (eV/Å)	Fy (eV/Å)	Fz (eV/Å)
C1	-1.643	-2.043	0.959	-8.895	5.451	2.673
Si2	-1.261	-0.640	-0.040	-0.418	3.757	-0.222
C3	-0.670	-1.128	-1.660	-6.302	0.715	-4.334
C4	-2.844	0.472	-0.193	1.737	1.813	2.786
C5	0.091	0.409	0.723	-0.269	-0.078	-0.303
C6	0.491	1.699	-0.144	1.865	-2.510	0.576
C7	2.010	1.878	0.189	-0.739	1.616	0.721
C8	2.342	0.453	0.325	9.174	-1.232	-0.454
O9	2.599	0.013	-0.996	0.603	-0.856	-3.182
C10	1.536	-0.542	1.000	-5.635	3.580	-5.862
H11	-2.491	-2.581	0.490	0.262	0.213	0.699
H12	-1.913	-1.599	2.097	0.394	-1.431	-3.011
H13	-0.922	-2.596	1.041	7.752	-6.264	1.072
H14	-1.641	-1.938	-2.156	2.886	2.177	1.425
H15	-0.725	-0.259	-2.458	0.317	-1.636	1.663
H16	0.191	-1.626	-1.744	3.324	-1.895	-0.361
H17	-3.608	-0.134	-0.533	-1.840	-0.890	-1.311
H18	-2.754	1.484	-0.671	-0.039	-1.284	-0.113
H19	-3.206	0.766	0.873	0.772	-0.620	-1.376
H20	-0.350	0.775	1.659	0.509	-0.085	0.216
H21	-0.017	2.527	0.183	-1.618	1.875	0.424
H22	0.384	1.497	-1.203	-0.172	0.166	-0.086
H23	2.669	2.526	-0.520	-1.165	-1.674	0.773
H24	2.180	2.382	1.149	-0.576	-0.024	0.059
H25	3.415	0.229	0.855	-1.634	1.354	-0.717
H26	3.254	0.517	-1.604	-1.785	-0.818	2.534
H27	1.527	-0.534	1.963	0.796	-0.587	5.797
H28	1.315	-1.425	0.451	0.696	-0.834	-0.088

# O[C@H](C1CCC1)[C@@H](O)CCF

Energy above the relaxed shape: 0.477 eV

atom	x (Å)	y (Å)	z (Å)	Fx (eV/Å)	Fy (eV/Å)	Fz (eV/Å)
O1	0.221	-2.050	0.219	-0.016	-1.418	0.004
C2	-0.403	-0.817	0.270	1.932	1.644	0.591
C3	-0.598	-0.288	-1.103	0.162	-0.300	-0.936
C4	-1.689	-1.102	-1.858	1.174	-0.805	-1.040
C5	-2.685	-0.016	-1.573	-1.003	0.921	1.830
C6	-1.499	0.956	-1.158	-0.842	-0.651	-2.478
C7	0.532	0.091	1.116	-2.856	1.340	0.920
O8	0.505	-0.526	2.408	1.138	0.369	0.330
C9	1.880	0.327	0.598	2.675	-1.542	0.256
C10	2.730	1.315	1.402	-1.314	0.297	-1.447
F11	2.869	0.935	2.703	0.162	-0.403	0.947
H12	0.385	-2.314	1.135	-0.020	0.084	-0.278
H13	-1.340	-0.827	0.792	-0.732	-0.248	0.392
H14	0.352	-0.188	-1.652	-0.245	-0.190	0.372
H15	-1.450	-1.124	-2.944	-0.131	-0.230	0.663
H16	-1.852	-2.136	-1.486	-0.039	0.739	-0.319
H17	-3.260	-0.254	-0.641	0.157	0.189	-0.899
H18	-3.374	0.307	-2.366	0.251	-0.119	0.319
H19	-1.626	1.545	-0.287	-0.081	0.593	0.763
H20	-1.278	1.583	-2.055	0.126	-0.243	0.892
H21	0.033	1.102	1.250	0.296	-0.808	-0.333
H22	1.232	-0.106	2.913	-0.715	-0.565	-0.244
H23	2.458	-0.644	0.625	-0.653	0.764	-0.231
H24	1.863	0.642	-0.439	-0.021	0.226	-0.125
H25	3.695	1.424	0.955	0.678	-0.057	-0.138
H26	2.237	2.278	1.386	-0.081	0.411	0.191

# N#C[C@@](N)(S)C[N+](=O)[O-]

Energy above the relaxed shape: 0.906 eV

atom	x (Å)	y (Å)	z (Å)	Fx (eV/Å)	Fy (eV/Å)	Fz (eV/Å)
N1	0.182	-2.474	1.013	-1.101	3.535	-2.181
C2	-0.156	-1.472	0.444	1.647	-5.711	3.694
C3	-0.642	-0.269	-0.086	1.956	1.172	-3.568
N4	-0.492	-0.281	-1.580	1.922	0.252	-0.929
S5	-2.331	0.006	0.185	-1.820	0.957	-1.637
C6	0.158	0.918	0.429	-0.704	0.771	2.127
N7	1.627	0.848	0.254	4.191	0.259	0.804
O8	2.162	0.090	-0.579	-1.589	0.609	0.557
O9	2.376	1.563	0.998	-2.631	-1.088	-1.238
H10	0.542	-0.371	-1.903	-2.361	0.222	1.251
H11	-1.003	-1.013	-2.070	-0.098	0.040	0.660
H12	-2.343	-0.436	1.375	-0.097	-0.747	2.078
H13	-0.050	0.986	1.560	0.651	0.140	-1.743
H14	-0.166	1.849	-0.058	0.032	-0.412	0.123

# C=C(C)[C@@H]1CN1

Energy above the relaxed shape: 3.290 eV

atom	x (Å)	y (Å)	z (Å)	Fx (eV/Å)	Fy (eV/Å)	Fz (eV/Å)
C1	0.236	1.564	-0.829	-3.682	-2.358	-5.851
C2	0.019	0.700	0.118	0.986	1.134	1.761
C3	0.511	0.921	1.455	10.221	5.053	-5.086
C4	-0.488	-0.605	0.159	-4.661	-2.828	-1.746
C5	0.155	-1.701	-0.469	-2.049	-3.159	-1.102
N6	-0.942	-1.211	-1.384	-0.472	0.558	2.178
H7	0.575	2.547	-0.807	0.772	1.152	0.472
H8	-0.357	1.170	-1.901	2.118	1.423	2.868
H9	-0.115	0.896	2.126	-6.095	-0.434	7.089
H10	1.154	2.021	1.464	-2.346	-2.249	0.194
H11	1.455	0.405	1.622	-0.505	-1.120	0.427
H12	-1.263	-0.953	0.938	1.352	1.177	-1.114
H13	-0.090	-2.731	-0.128	0.779	0.875	0.191
H14	1.080	-1.572	-0.921	1.632	0.182	-0.544
H15	-1.873	-1.724	-1.251	1.952	0.593	0.262

# CS(=O)(=O)[C@@H]1C=CCC[C@@H]1[N+](=O)[O-]

Energy above the relaxed shape: 0.280 eV

atom	x (Å)	y (Å)	z (Å)	Fx (eV/Å)	Fy (eV/Å)	Fz (eV/Å)
C1	-2.304	-1.685	-0.519	1.229	-0.915	-1.388
S2	-1.853	-0.005	-0.289	-0.360	0.093	0.632
O3	-1.517	0.589	-1.550	-0.045	-0.109	0.108
O4	-2.899	0.555	0.534	0.546	-0.003	-0.357
C5	-0.364	-0.020	0.787	-0.976	-0.844	0.634
C6	-0.217	1.359	1.247	0.613	2.893	1.134
C7	0.816	2.175	0.888	-1.152	-2.251	-0.392
C8	1.875	1.719	-0.072	0.289	1.668	-0.939
C9	1.551	0.447	-0.811	-0.331	-1.052	0.841
C10	0.933	-0.512	0.236	1.139	0.213	-1.306
N11	0.768	-1.895	-0.303	0.005	0.416	-0.362
O12	0.906	-2.081	-1.497	0.046	-0.142	-0.273
O13	0.465	-2.740	0.511	-0.187	-0.708	0.491
H14	-2.326	-2.229	0.414	-0.257	0.153	0.297
H15	-1.548	-2.199	-1.187	-0.990	0.688	0.586
H16	-3.275	-1.632	-1.014	0.079	-0.133	0.139
H17	-0.645	-0.678	1.629	-0.133	0.272	-0.306
H18	-0.961	1.794	1.958	0.555	-0.745	-0.778
H19	0.859	3.148	1.300	0.123	0.809	0.291
H20	2.048	2.521	-0.844	-0.158	-0.567	0.769
H21	2.820	1.641	0.452	0.305	-0.111	0.215
H22	2.453	-0.030	-1.199	-0.136	0.199	-0.115
H23	0.840	0.619	-1.614	0.031	-0.046	-0.012
H24	1.647	-0.671	1.049	-0.237	0.223	0.094